**Conformers (calculated, gas phase, atoms numbered as in the SMILES, hydrogens last, ±0.4 kJ/mol)**

O=C[C@H](/C=C/O)C1CCC1:

conformer	shape	relative energy (kJ/mol)
1	O1-C2-C3-C4 114°; C2-C3-C4-C5 113°; C4-C5-O6-H15 1°; C2-C3-C7-C8 -171°	0.00
2	O1-C2-C3-C4 -115°; C2-C3-C4-C5 -110°; C4-C5-O6-H15 -1°; C2-C3-C7-C8 -171°	3.54
3	O1-C2-C3-C4 124°; C2-C3-C4-C5 115°; C4-C5-O6-H15 1°; C2-C3-C7-C8 75°	3.83
4	O1-C2-C3-C4 116°; C2-C3-C4-C5 114°; C4-C5-O6-H15 -177°; C2-C3-C7-C8 -170°	5.02
5	O1-C2-C3-C4 118°; C2-C3-C4-C5 -31°; C4-C5-O6-H15 1°; C2-C3-C7-C8 -173°	5.11

O=C[C@H](/C=C\O)C1CCC1:

conformer	shape	relative energy (kJ/mol)
1	O1-C2-C3-C4 -85°; C2-C3-C4-C5 65°; C4-C5-O6-H15 -16°; C2-C3-C7-C8 -68°; hydrogen bond O6-H···O1 1.92 Å	0.00
2	O1-C2-C3-C4 81°; C2-C3-C4-C5 -59°; C4-C5-O6-H15 13°; C2-C3-C7-C8 -171°; hydrogen bond O6-H···O1 1.85 Å	2.52
3	O1-C2-C3-C4 29°; C2-C3-C4-C5 -37°; C4-C5-O6-H15 15°; C2-C3-C7-C8 -179°; hydrogen bond O6-H···O1 1.74 Å	2.97
4	O1-C2-C3-C4 -86°; C2-C3-C4-C5 66°; C4-C5-O6-H15 -18°; C2-C3-C7-C8 174°; hydrogen bond O6-H···O1 1.91 Å	4.71
5	O1-C2-C3-C4 -85°; C2-C3-C4-C5 66°; C4-C5-O6-H15 -18°; C2-C3-C7-C8 59°; hydrogen bond O6-H···O1 1.91 Å	5.31